Relaxed molecules: calculated positions (Å); atoms in the order of the SMILES, hydrogens last

## C=C[C@H](N/C=C/C)B(O)O

atom x y z
C1 -0.68 0.26 -2.43
C2 -0.64 0.80 -1.21
C3 0.53 0.70 -0.28
N4 0.13 0.65 1.11
C5 -0.35 -0.55 1.64
C6 -0.73 -1.63 0.95
C7 -1.29 -2.85 1.63
B8 1.54 1.91 -0.52
O9 1.73 2.46 -1.75
O10 2.25 2.37 0.54
H11 0.11 -0.38 -2.79
H12 -1.53 0.42 -3.09
H13 -1.46 1.41 -0.86
H14 1.10 -0.21 -0.55
H15 0.75 1.14 1.72
H16 -0.44 -0.53 2.72
H17 -0.67 -1.64 -0.13
H18 -1.29 -2.73 2.71
H19 -2.31 -3.05 1.31
H20 -0.70 -3.74 1.39
H21 1.11 2.10 -2.39
H22 2.84 3.09 0.30

Angles: C1–C2–C3 124°, C2–C3–N4 113°, C2–C3–B8 111°, N4–C3–B8 110°, C3–N4–C5 119°, N4–C5–C6 127°, C5–C6–C7 122°, C3–B8–O9 122°, C3–B8–O10 118°, O9–B8–O10 120°

## OB(O)/C=C/C=N/C(F)F

atom x y z
O1 -1.96 2.40 -0.73
B2 -1.99 1.18 -1.34
O3 -2.85 0.83 -2.33
C4 -0.96 0.10 -0.87
C5 -0.05 0.33 0.09
C6 0.89 -0.70 0.51
N7 1.76 -0.45 1.41
C8 2.67 -1.47 1.78
F9 2.65 -1.61 3.12
F10 2.37 -2.70 1.27
H11 -2.60 3.04 -1.04
H12 -3.47 1.51 -2.61
H13 -0.98 -0.88 -1.34
H14 0.01 1.29 0.59
H15 0.83 -1.67 0.02
H16 3.68 -1.22 1.47

Angles: O1–B2–O3 125°, O1–B2–C4 118°, O3–B2–C4 117°, B2–C4–C5 123°, C4–C5–C6 122°, C5–C6–N7 120°, C6–N7–C8 119°, N7–C8–F9 109°, N7–C8–F10 114°, F9–C8–F10 106°

## CP(C)/C=N\CC(N)=O

atom x y z
C1 0.96 0.94 -1.84
P2 1.42 -0.49 -0.77
C3 1.62 -1.78 -2.06
C4 -0.24 -1.00 -0.18
N5 -1.01 -0.39 0.64
C6 -0.58 0.89 1.17
C7 -1.15 1.17 2.55
N8 -2.08 0.30 2.97
O9 -0.77 2.14 3.18
H10 1.83 1.19 -2.45
H11 0.72 1.81 -1.23
H12 0.12 0.71 -2.49
H13 2.54 -1.59 -2.61
H14 0.78 -1.81 -2.76
H15 1.71 -2.76 -1.58
H16 -0.59 -1.98 -0.53
H17 -0.95 1.69 0.52
H18 0.51 0.99 1.23
H19 -2.51 0.44 3.87
H20 -2.33 -0.47 2.38

Angles: C1–P2–C3 99°, C1–P2–C4 100°, C3–P2–C4 97°, P2–C4–N5 128°, C4–N5–C6 118°, N5–C6–C7 113°, C6–C7–N8 115°, C6–C7–O9 120°, N8–C7–O9 125°